## Computed bond strengths of FC(F)C=CCl (gas phase, 298.15 K, machine-learned potential, ±1.8 kJ/mol)

bond,radicals formed,bond dissociation enthalpy (kJ/mol)
C-H,FC(F)[C]=CCl + [H],474
C-H,FC(F)C=[C]Cl + [H],456
C-C,F[CH]F + [CH]=CCl,438
C-F,[F] + F[CH]C=CCl,434
C-Cl,[CH]=CC(F)F + [Cl],395
C-H,F[C](F)C=CCl + [H],376